## Enthalpies of homolysis, computed (isolated molecules, 298.15 K, some bonds left out, ±0.02 eV)

### O=C(OCO)C(O)C(F)(F)F

| bond | radicals formed | enthalpy of homolysis (eV) |
| --- | --- | --- |
| C-O | O=[C]C(O)C(F)(F)F + [O]CO | 4.373 |
| C-O | [O]C(=O)C(O)C(F)(F)F + [CH2]O | 4.197 |
| C-O | [CH2]OC(=O)C(O)C(F)(F)F + hydroxyl radical ([OH]) | 4.380 |
| C-C | O=[C]OCO + O[CH]C(F)(F)F | 3.799 |
| C-O | O=C([CH]C(F)(F)F)OCO + hydroxyl radical ([OH]) | 4.038 |
| C-C | O=C([CH]O)OCO + F[C](F)F | 3.458 |
| C-F | O=C(OCO)C(O)[C](F)F + fluorine atom ([F]) | 5.489 |
| C-H | O=C(O[CH]O)C(O)C(F)(F)F + hydrogen atom ([H]) | 4.297 |
| O-H | [O]COC(=O)C(O)C(F)(F)F + hydrogen atom ([H]) | 4.662 |
| C-H | O=C(OCO)[C](O)C(F)(F)F + hydrogen atom ([H]) | 3.898 |
| O-H | [O]C(C(=O)OCO)C(F)(F)F + hydrogen atom ([H]) | 4.876 |

### O=C(OCO)C(O)CO

| bond | radicals formed | enthalpy of homolysis (eV) |
| --- | --- | --- |
| C-O | O=[C]C(O)CO + [O]CO | 4.346 |
| C-O | [O]C(=O)C(O)CO + [CH2]O | 4.132 |
| C-O | [CH2]OC(=O)C(O)CO + hydroxyl radical ([OH]) | 4.343 |
| C-C | O=[C]OCO + O[CH]CO | 3.901 |
| C-O | O=C([CH]CO)OCO + hydroxyl radical ([OH]) | 3.933 |
| C-C | O=C([CH]O)OCO + [CH2]O | 3.181 |
| C-O | [CH2]C(O)C(=O)OCO + hydroxyl radical ([OH]) | 4.175 |
| C-H | O=C(O[CH]O)C(O)CO + hydrogen atom ([H]) | 4.245 |
| O-H | [O]COC(=O)C(O)CO + hydrogen atom ([H]) | 4.638 |
| C-H | O=C(OCO)[C](O)CO + hydrogen atom ([H]) | 3.676 |
| O-H | [O]C(CO)C(=O)OCO + hydrogen atom ([H]) | 4.798 |
| C-H | O=C(OCO)C(O)[CH]O + hydrogen atom ([H]) | 4.124 |
| O-H | [O]CC(O)C(=O)OCO + hydrogen atom ([H]) | 4.647 |

### O=C(OCO)C(O)Cc1ccccc1

| bond | radicals formed | enthalpy of homolysis (eV) |
| --- | --- | --- |
| C-O | O=[C]C(O)Cc1ccccc1 + [O]CO | 4.395 |
| C-O | [O]C(=O)C(O)Cc1ccccc1 + [CH2]O | 4.140 |
| C-O | [CH2]OC(=O)C(O)Cc1ccccc1 + hydroxyl radical ([OH]) | 4.397 |
| C-C | O=[C]OCO + O[CH]Cc1ccccc1 | 3.982 |
| C-O | O=C([CH]Cc1ccccc1)OCO + hydroxyl radical ([OH]) | 3.937 |
| C-C | O=C([CH]O)OCO + benzyl radical ([CH2]c1ccccc1) | 2.812 |
| C-C | [CH2]C(O)C(=O)OCO + phenyl radical ([c]1ccccc1) | 4.571 |
| C-H | O=C(O[CH]O)C(O)Cc1ccccc1 + hydrogen atom ([H]) | 4.293 |
| O-H | [O]COC(=O)C(O)Cc1ccccc1 + hydrogen atom ([H]) | 4.682 |
| C-H | O=C(OCO)[C](O)Cc1ccccc1 + hydrogen atom ([H]) | 3.625 |
| O-H | [O]C(Cc1ccccc1)C(=O)OCO + hydrogen atom ([H]) | 4.777 |
| C-H | O=C(OCO)C(O)[CH]c1ccccc1 + hydrogen atom ([H]) | 4.005 |
| C-H | O=C(OCO)C(O)Cc1[c]cccc1 + hydrogen atom ([H]) | 4.892 |
| C-H | O=C(OCO)C(O)Cc1c[c]ccc1 + hydrogen atom ([H]) | 4.895 |
| C-H | O=C(OCO)C(O)Cc1cc[c]cc1 + hydrogen atom ([H]) | 4.912 |

### O=C(OCO)C(O)Cl

| bond | radicals formed | enthalpy of homolysis (eV) |
| --- | --- | --- |
| C-O | O=[C]C(O)Cl + [O]CO | 4.380 |
| C-O | [CH2]OC(=O)C(O)Cl + hydroxyl radical ([OH]) | 4.376 |
| C-C | O=[C]OCO + O[CH]Cl | 3.827 |
| C-O | O=C([CH]Cl)OCO + hydroxyl radical ([OH]) | 3.915 |
| C-Cl | O=C([CH]O)OCO + chlorine atom ([Cl]) | 2.980 |
| C-H | O=C(O[CH]O)C(O)Cl + hydrogen atom ([H]) | 4.288 |
| O-H | [O]COC(=O)C(O)Cl + hydrogen atom ([H]) | 4.662 |
| C-H | O=C(OCO)[C](O)Cl + hydrogen atom ([H]) | 3.834 |
| O-H | [O]C(Cl)C(=O)OCO + hydrogen atom ([H]) | 4.827 |

### O=C(OCO)C(O)F

| bond | radicals formed | enthalpy of homolysis (eV) |
| --- | --- | --- |
| C-O | O=[C]C(O)F + [O]CO | 4.358 |
| C-O | [CH2]OC(=O)C(O)F + hydroxyl radical ([OH]) | 4.372 |
| C-C | O=[C]OCO + O[CH]F | 3.934 |
| C-O | O=C([CH]F)OCO + hydroxyl radical ([OH]) | 4.214 |
| C-F | O=C([CH]O)OCO + fluorine atom ([F]) | 4.404 |
| C-H | O=C(O[CH]O)C(O)F + hydrogen atom ([H]) | 4.286 |
| O-H | [O]COC(=O)C(O)F + hydrogen atom ([H]) | 4.662 |
| C-H | O=C(OCO)[C](O)F + hydrogen atom ([H]) | 3.932 |
| O-H | [O]C(F)C(=O)OCO + hydrogen atom ([H]) | 4.720 |

### O=C(OCO)C(O)[N+](=O)[O-]

| bond | radicals formed | enthalpy of homolysis (eV) |
| --- | --- | --- |
| C-O | O=[C]C(O)[N+](=O)[O-] + [O]CO | 4.361 |
| C-O | [O]C(=O)C(O)[N+](=O)[O-] + [CH2]O | 4.220 |
| C-O | [CH2]OC(=O)C(O)[N+](=O)[O-] + hydroxyl radical ([OH]) | 4.381 |
| C-C | O=[C]OCO + O=[N+]([O-])[CH]O | 3.314 |
| C-O | O=C([CH][N+](=O)[O-])OCO + hydroxyl radical ([OH]) | 4.189 |
| C-H | O=C(O[CH]O)C(O)[N+](=O)[O-] + hydrogen atom ([H]) | 4.356 |
| O-H | [O]COC(=O)C(O)[N+](=O)[O-] + hydrogen atom ([H]) | 4.661 |
| C-H | O=C(OCO)[C](O)[N+](=O)[O-] + hydrogen atom ([H]) | 3.940 |
| O-H | [O]C(C(=O)OCO)[N+](=O)[O-] + hydrogen atom ([H]) | 4.819 |
| C-N | O=C([CH]O)OCO + O=[N+][O-] | 1.839 |

### O=C(OCO)C(O)c1ccccc1

| bond | radicals formed | enthalpy of homolysis (eV) |
| --- | --- | --- |
| C-O | O=[C]C(O)c1ccccc1 + [O]CO | 4.368 |
| C-O | [CH2]OC(=O)C(O)c1ccccc1 + hydroxyl radical ([OH]) | 4.380 |
| C-C | O=[C]OCO + O[CH]c1ccccc1 | 3.414 |
| C-O | O=C([CH]c1ccccc1)OCO + hydroxyl radical ([OH]) | 3.436 |
| C-C | O=C([CH]O)OCO + phenyl radical ([c]1ccccc1) | 3.778 |
| C-H | O=C(O[CH]O)C(O)c1ccccc1 + hydrogen atom ([H]) | 4.362 |
| O-H | [O]COC(=O)C(O)c1ccccc1 + hydrogen atom ([H]) | 4.661 |
| C-H | O=C(OCO)[C](O)c1ccccc1 + hydrogen atom ([H]) | 3.293 |
| O-H | [O]C(C(=O)OCO)c1ccccc1 + hydrogen atom ([H]) | 4.779 |
| C-H | O=C(OCO)C(O)c1[c]cccc1 + hydrogen atom ([H]) | 4.904 |
| C-H | O=C(OCO)C(O)c1c[c]ccc1 + hydrogen atom ([H]) | 4.891 |
| C-H | O=C(OCO)C(O)c1cc[c]cc1 + hydrogen atom ([H]) | 4.899 |

### O=C(OCS)C(O)Br

| bond | radicals formed | enthalpy of homolysis (eV) |
| --- | --- | --- |
| C-O | O=[C]C(O)Br + [O]CS | 4.388 |
| C-S | [CH2]OC(=O)C(O)Br + sulfanyl radical ([SH]) | 3.246 |
| C-C | O=[C]OCS + O[CH]Br | 3.871 |
| C-O | O=C([CH]Br)OCS + hydroxyl radical ([OH]) | 3.962 |
| C-Br | O=C([CH]O)OCS + bromine atom ([Br]) | 2.385 |
| C-H | O=C(O[CH]S)C(O)Br + hydrogen atom ([H]) | 4.224 |
| S-H | O=C(OC[S])C(O)Br + hydrogen atom ([H]) | 3.812 |
| C-H | O=C(OCS)[C](O)Br + hydrogen atom ([H]) | 3.822 |
| O-H | [O]C(Br)C(=O)OCS + hydrogen atom ([H]) | 4.816 |